Conformers of CC(C)(C)c1cc(O)ccn1 (calculated, gas phase, atoms numbered as in the SMILES, hydrogens last, machine-learned potential, ±0.004 eV):

conformer,shape,relative energy (eV)
1,C1-C2-C5-C6 0°; C6-C7-O8-H22 0°,0.000
2,C1-C2-C5-C6 0°; C6-C7-O8-H22 -180°,0.001
3,C1-C2-C5-C6 180°; C6-C7-O8-H22 0°,0.044
4,C1-C2-C5-C6 180°; C6-C7-O8-H22 180°,0.046